# Enthalpies of isomers, computed (gas phase, 298.15 K)

## C12H13ClO2 (±0.2 kcal/mol)

{"isomer": "C=C[C@@H](O/C=C/CO)c1ccc(Cl)cc1", "relative_enthalpy_kcal_per_mol": 0.0}
{"isomer": "C=C[C@@H](O/C=C\\CO)c1ccc(Cl)cc1", "relative_enthalpy_kcal_per_mol": 0.6}

## C13H14O3 (±0.7 kcal/mol)

{"isomer": "C=CO[C@@H](/C=C/Cc1ccccc1)C(=O)O", "relative_enthalpy_kcal_per_mol": 21.1}
{"isomer": "Cc1ccc([C@@H](C=O)/C=C/CC(=O)O)cc1", "relative_enthalpy_kcal_per_mol": 0.0}
{"isomer": "COC(=O)[C@@H](C=O)/C=C/Cc1ccccc1", "relative_enthalpy_kcal_per_mol": 13.9}
{"isomer": "CC(=O)O/C=C\\[C@@H](C=O)c1ccc(C)cc1", "relative_enthalpy_kcal_per_mol": 7.3}
{"isomer": "C=C[C@@H](O/C=C/c1ccc(C)cc1)C(=O)O", "relative_enthalpy_kcal_per_mol": 18.4}
{"isomer": "C=C[C@@H](O/C=C\\Oc1ccccc1)[C@@H]1CO1", "relative_enthalpy_kcal_per_mol": 75.5}
{"isomer": "C=C(C)CC(=O)C(=O)COc1ccccc1", "relative_enthalpy_kcal_per_mol": 27.7}
{"isomer": "CC(=O)C[C@@H](C=O)/C=C\\Oc1ccccc1", "relative_enthalpy_kcal_per_mol": 23.6}